Bonds broken and formed, computed (gas phase, 298.15 K, bond dissociation enthalpies in kcal/mol, ±0.5 kcal/mol)

O=[N+]([O-])C1CCC(C2CC2)C1 + water, O → OC1CCC(C2CC2)C1 + O=[NH+][O-]
Broken: C-N in O=[N+]([O-])C1CCC(C2CC2)C1 61.3, O-H in water, O 118.6
Formed: C-O in OC1CCC(C2CC2)C1 93.3, N-H in O=[NH+][O-] 70.4
ΔH = 179.9 - 163.7 = 16.2 kcal/mol

COCC=C=CO + water, O → hydrogen peroxide, OO + C=C=CCOC
Broken: O-C in COCC=C=CO 84.1, O-H in water, O 118.6
Formed: O-O in hydrogen peroxide, OO 50.1, C-H in C=C=CCOC 90.5
ΔH = 202.7 - 140.6 = 62.1 kcal/mol